Relaxed molecules: calculated positions (Å); atoms in no particular order

atom,x (Å),y (Å),z (Å)
O1,-0.526,0.789,-2.697
C2,2.747,-0.012,-1.886
H3,-0.921,-1.974,1.177
C4,-0.244,-0.049,0.594
C5,0.005,-1.512,3.663
H6,2.988,0.828,-1.250
C7,-1.238,1.923,-2.549
H8,1.219,-1.153,-2.806
C9,0.350,0.476,-1.628
F10,-2.070,2.017,-3.567
F11,-1.943,1.945,-1.416
H12,0.454,-1.106,4.560
C13,-0.928,-0.698,2.893
H14,-1.141,0.302,3.249
H15,0.687,1.375,-1.118
O16,-1.407,-1.740,3.741
F17,-0.458,3.006,-2.538
C18,-1.128,-0.934,1.426
O19,0.504,0.792,1.019
O20,-0.401,-0.327,-0.721
C21,1.485,-0.312,-2.178
H22,0.564,-2.292,3.161
H23,3.566,-0.601,-2.271
H24,-2.163,-0.743,1.138

Bonds of each atom but hydrogen, with their lengths:
O1: C7 1.347, C9 1.417
C2: H6 1.081, C21 1.330, H23 1.080
C4: C18 1.502, O19 1.203, O20 1.353
C5: H12 1.082, C13 1.458, O16 1.432, H22 1.083
C7: O1 1.347, F10 1.318, F11 1.335, F17 1.335
C9: O1 1.417, H15 1.087, O20 1.425, C21 1.487
F10: C7 1.318
F11: C7 1.335
C13: C5 1.458, H14 1.083, O16 1.426, C18 1.499
O16: C5 1.432, C13 1.426
F17: C7 1.335
C18: H3 1.089, C4 1.502, C13 1.499, H24 1.091
O19: C4 1.203
O20: C4 1.353, C9 1.425
C21: C2 1.330, H8 1.083, C9 1.487

Double bonds: C2=C21, C4=O19

SMILES: C=C[C@H](OC(=O)C[C@@H]1CO1)OC(F)(F)F

Atoms in the order of the SMILES: C2, C21, C9, O20, C4, O19, C18, C13, C5, O16, O1, C7, F10, F11, F17


atom,x (Å),y (Å),z (Å)
H1,1.874,-3.003,-0.583
C2,0.255,0.461,0.896
H3,0.535,2.628,0.586
C4,0.115,2.273,2.608
H5,0.004,-0.191,1.733
C6,0.028,-2.181,-0.364
N7,-0.385,-0.422,-2.149
H8,1.507,-1.729,-1.710
C9,-0.777,0.283,-0.208
H10,-0.109,1.552,3.384
H11,-0.536,-0.670,-3.114
H12,-1.755,0.636,0.116
C13,-0.859,-1.096,-0.936
H14,-1.872,-1.486,-0.995
H15,0.170,3.313,2.895
H16,1.232,0.148,0.523
C17,0.320,1.888,1.350
O18,-0.218,1.932,-2.059
N19,1.219,-2.356,-0.982
O20,-0.339,-2.824,0.600
C21,-0.410,0.844,-1.590

Bonds of each atom but hydrogen, with their lengths:
C2: H5 1.090, C9 1.522, H16 1.092, C17 1.499
C4: H10 1.083, H15 1.080, C17 1.331
C6: C13 1.514, N19 1.353, O20 1.215
N7: H11 1.008, C13 1.466, C21 1.384
C9: C2 1.522, H12 1.089, C13 1.562, C21 1.536
C13: C6 1.514, N7 1.466, C9 1.562, H14 1.087
C17: C2 1.499, H3 1.085, C4 1.331
O18: C21 1.200
N19: H1 1.003, C6 1.353, H8 1.003
O20: C6 1.215
C21: N7 1.384, C9 1.536, O18 1.200

Double bonds: C4=C17, C6=O20, O18=C21

SMILES: C=CC[C@H]1C(=O)N[C@H]1C(N)=O

Atoms in the order of the SMILES: C4, C17, C2, C9, C21, O18, N7, C13, C6, N19, O20


atom,x (Å),y (Å),z (Å)
C1,0.309,0.002,-0.903
C2,0.273,-1.238,-0.135
H3,0.656,3.115,-1.615
H4,-0.490,-1.906,-0.537
C5,-0.173,-2.251,2.062
H6,1.234,-1.748,-0.178
C7,0.365,2.292,-2.265
N8,-0.255,-3.268,2.606
Br9,1.482,-0.032,2.182
H10,1.090,2.223,-3.073
H11,-0.607,2.522,-2.697
C12,0.319,1.041,-1.515
H13,-1.261,0.581,0.899
C14,-0.089,-0.984,1.332
H15,-1.556,-0.075,2.397
N16,-1.299,-0.272,1.441

Bonds of each atom but hydrogen, with their lengths:
C1: C2 1.459, C12 1.206
C2: C1 1.459, H4 1.091, H6 1.089, C14 1.532
C5: N8 1.156, C14 1.465
C7: H3 1.088, H10 1.088, H11 1.088, C12 1.459
N8: C5 1.156
Br9: C14 2.024
C12: C1 1.206, C7 1.459
C14: C2 1.532, C5 1.465, Br9 2.024, N16 1.408
N16: H13 1.011, C14 1.408, H15 1.009

Triple bonds: C1#C12, C5#N8

SMILES: CC#CC[C@](N)(Br)C#N

Atoms in the order of the SMILES: C7, C12, C1, C2, C14, N16, Br9, C5, N8